**Calculated electron affinities of radicals (gas phase, 298.15 K, machine-learned potential, ±3 kJ/mol)**

radical	anion	electron affinity (kJ/mol)
N#Cc1ccc(C([NH])Cc2ccc(N)cc2)cc1	N#Cc1ccc(C([NH-])Cc2ccc(N)cc2)cc1	160
N#Cc1ccc(C(N)Cc2ccc([NH])cc2)cc1	N#Cc1ccc(C(N)Cc2ccc([NH-])cc2)cc1	191
N#Cc1ccc(C([NH])Cc2ccccc2)cc1	N#Cc1ccc(C([NH-])Cc2ccccc2)cc1	164